**Conformers (calculated, isolated molecules, atoms numbered as in the SMILES, hydrogens last, machine-learned potential, ±0.004 eV)**

**O=[N+]([O-])[C@@H]1CC[C@H](B(O)O)CC1**

conformer: shape | relative energy (eV)
1: O1-N2-C4-C5 66°; C6-C7-B8-O9 -158°; C7-B8-O9-H19 3°; C7-B8-O10-H20 177°; N2 on C4 equatorial; B8 on C7 axial | 0.000
2: O1-N2-C4-C5 -79°; C6-C7-B8-O9 -78°; C7-B8-O9-H19 179°; C7-B8-O10-H20 3°; N2 on C4 equatorial; B8 on C7 axial | 0.070
3: O1-N2-C4-C5 -120°; C6-C7-B8-O9 -153°; C7-B8-O9-H19 -178°; C7-B8-O10-H20 177°; N2 on C4 equatorial; B8 on C7 axial | 0.075
4: O1-N2-C4-C5 152°; C6-C7-B8-O9 -10°; C7-B8-O9-H19 -178°; C7-B8-O10-H20 178°; N2 on C4 axial; B8 on C7 equatorial | 0.134

**Cc1ccc(N(C)c2ccc(O)c(NO)c2)cc1**

1: C4-C5-N6-C7 -176°; C5-N6-C8-C9 -141°; C10-C11-O12-H29 173°; C11-C13-N14-O15 -105°; C13-N14-O15-H31 123° | 0.000
2: C4-C5-N6-C7 -177°; C5-N6-C8-C9 -139°; C10-C11-O12-H29 -2°; C11-C13-N14-O15 -153°; C13-N14-O15-H31 -121° | 0.011
3: C4-C5-N6-C7 2°; C5-N6-C8-C9 -142°; C10-C11-O12-H29 160°; C11-C13-N14-O15 53°; C13-N14-O15-H31 -147°; hydrogen bond O12-H···O15 1.93 Å | 0.015
4: C4-C5-N6-C7 -176°; C5-N6-C8-C9 41°; C10-C11-O12-H29 -159°; C11-C13-N14-O15 -53°; C13-N14-O15-H31 147°; hydrogen bond O12-H···O15 1.94 Å | 0.022
5: C4-C5-N6-C7 -68°; C5-N6-C8-C9 -43°; C10-C11-O12-H29 -6°; C11-C13-N14-O15 -152°; C13-N14-O15-H31 -125° | 0.037

**C=C/C=C/C=C\c1ccco1**

1: C1-C2-C3-C4 -180°; C3-C4-C5-C6 180°; C5-C6-C7-C8 -179° | 0.000
2: C1-C2-C3-C4 180°; C3-C4-C5-C6 174°; C5-C6-C7-C8 -24° | 0.048
3: C1-C2-C3-C4 -26°; C3-C4-C5-C6 -180°; C5-C6-C7-C8 -180° | 0.135
4: C1-C2-C3-C4 -27°; C3-C4-C5-C6 174°; C5-C6-C7-C8 -24° | 0.179
5: C1-C2-C3-C4 -180°; C3-C4-C5-C6 -37°; C5-C6-C7-C8 175° | 0.238

**C=C/C=C\C=C/c1ccco1**

1: C1-C2-C3-C4 180°; C3-C4-C5-C6 -180°; C5-C6-C7-C8 179° | 0.000
2: C1-C2-C3-C4 179°; C3-C4-C5-C6 171°; C5-C6-C7-C8 -23° | 0.035
3: C1-C2-C3-C4 -180°; C3-C4-C5-C6 -180°; C5-C6-C7-C8 0° | 0.053
4: C1-C2-C3-C4 41°; C3-C4-C5-C6 -173°; C5-C6-C7-C8 -178° | 0.131
5: C1-C2-C3-C4 36°; C3-C4-C5-C6 -166°; C5-C6-C7-C8 21° | 0.143